**Enthalpies of isomers of C11H20Si, calculated (gas phase, 298.15 K, from a machine-learned potential, ±2 kJ/mol)**

{"isomer": "C[Si](C)(C)/C=C/[C@H]1C[C@H]1C1CC1", "delta_h_relative_to_the_lowest_isomer_listed_kj_per_mol": 74}
{"isomer": "C#C[C@@H]1CC[C@@H]([Si](C)(C)C)CC1", "delta_h_relative_to_the_lowest_isomer_listed_kj_per_mol": 0}